Computed bond dissociation enthalpies (isolated molecules, 298.15 K, some bonds left out, ±0.5 kcal/mol)

**CC(CF)N[N+](=O)[O-]**

bond: radicals formed | bond dissociation enthalpy (kcal/mol)
C-F: [CH2]C(C)N[N+](=O)[O-] + fluorine atom ([F]) | 113.1
C-H: [CH2]C(CF)N[N+](=O)[O-] + hydrogen atom ([H]) | 103.0
N-H: CC(CF)[N][N+](=O)[O-] + hydrogen atom ([H]) | 101.9
C-H: CC([CH]F)N[N+](=O)[O-] + hydrogen atom ([H]) | 100.8
C-H: C[C](CF)N[N+](=O)[O-] + hydrogen atom ([H]) | 96.4
C-N: C[CH]CF + [NH][N+](=O)[O-] | 91.2
C-C: C[CH]N[N+](=O)[O-] + [CH2]F | 86.0
C-C: methyl radical ([CH3]) + O=[N+]([O-])N[CH]CF | 85.7
N-N: CC([NH])CF + O=[N+][O-] | 50.7

**CC(CF)S(C)(=O)=O**

C-F: [CH2]C(C)S(C)(=O)=O + fluorine atom ([F]) | 111.4
C-H: [CH2]S(=O)(=O)C(C)CF + hydrogen atom ([H]) | 104.5
C-H: [CH2]C(CF)S(C)(=O)=O + hydrogen atom ([H]) | 101.2
C-H: CC([CH]F)S(C)(=O)=O + hydrogen atom ([H]) | 98.9
C-H: C[C](CF)S(C)(=O)=O + hydrogen atom ([H]) | 98.9
C-C: methyl radical ([CH3]) + CS(=O)(=O)[CH]CF | 93.2
C-C: C[CH]S(C)(=O)=O + [CH2]F | 91.5
C-S: CC(CF)[S](=O)=O + methyl radical ([CH3]) | 72.3
C-S: C[CH]CF + C[S](=O)=O | 71.1

**CC(CF)[N+](=O)[O-]**

C-F: [CH2]C(C)[N+](=O)[O-] + fluorine atom ([F]) | 112.0
C-H: [CH2]C(CF)[N+](=O)[O-] + hydrogen atom ([H]) | 103.2
C-H: CC([CH]F)[N+](=O)[O-] + hydrogen atom ([H]) | 100.0
C-H: C[C](CF)[N+](=O)[O-] + hydrogen atom ([H]) | 94.7
C-C: methyl radical ([CH3]) + O=[N+]([O-])[CH]CF | 91.9
C-C: C[CH][N+](=O)[O-] + [CH2]F | 86.8
C-N: C[CH]CF + O=[N+][O-] | 60.7

**CC(CN(C)C)C(=O)O**

C-O: CC([C]=O)CN(C)C + hydroxyl radical ([OH]) | 111.7
O-H: CC(CN(C)C)C([O])=O + hydrogen atom ([H]) | 105.9
C-H: [CH2]C(CN(C)C)C(=O)O + hydrogen atom ([H]) | 102.1
C-H: [CH2]N(C)CC(C)C(=O)O + hydrogen atom ([H]) | 94.8
C-H: CC([CH]N(C)C)C(=O)O + hydrogen atom ([H]) | 93.9
C-C: C[CH]CN(C)C + O=[C]O | 93.2
C-H: C[C](CN(C)C)C(=O)O + hydrogen atom ([H]) | 91.4
C-C: methyl radical ([CH3]) + CN(C)C[CH]C(=O)O | 84.8
C-N: [CH2]C(C)C(=O)O + C[N]C | 82.1
C-N: C[N]CC(C)C(=O)O + methyl radical ([CH3]) | 79.7
C-C: C[CH]C(=O)O + [CH2]N(C)C | 75.9

**CC(CN(C)C)C(C)(C)C**

C-H: [CH2]C(C)(C)C(C)CN(C)C + hydrogen atom ([H]) | 101.3
C-H: [CH2]C(CN(C)C)C(C)(C)C + hydrogen atom ([H]) | 101.0
C-H: C[C](CN(C)C)C(C)(C)C + hydrogen atom ([H]) | 95.5
C-H: [CH2]N(C)CC(C)C(C)(C)C + hydrogen atom ([H]) | 92.3
C-H: CC([CH]N(C)C)C(C)(C)C + hydrogen atom ([H]) | 91.7
C-C: methyl radical ([CH3]) + CN(C)C[CH]C(C)(C)C | 85.9
C-C: C[C](C)C(C)CN(C)C + methyl radical ([CH3]) | 84.5
C-C: C[CH]CN(C)C + tert-butyl radical (C[C](C)C) | 81.7
C-N: [CH2]C(C)C(C)(C)C + C[N]C | 78.2
C-C: C[CH]C(C)(C)C + [CH2]N(C)C | 77.5
C-N: C[N]CC(C)C(C)(C)C + methyl radical ([CH3]) | 77.5

**CC(CN(C)C)C(F)(F)F**

C-F: CC(CN(C)C)[C](F)F + fluorine atom ([F]) | 127.8
C-H: [CH2]C(CN(C)C)C(F)(F)F + hydrogen atom ([H]) | 102.5
C-C: C[CH]CN(C)C + F[C](F)F | 99.4
C-H: C[C](CN(C)C)C(F)(F)F + hydrogen atom ([H]) | 98.6
C-H: [CH2]N(C)CC(C)C(F)(F)F + hydrogen atom ([H]) | 92.9
C-H: CC([CH]N(C)C)C(F)(F)F + hydrogen atom ([H]) | 92.1
C-C: methyl radical ([CH3]) + CN(C)C[CH]C(F)(F)F | 91.2
C-C: C[CH]C(F)(F)F + [CH2]N(C)C | 81.5
C-N: [CH2]C(C)C(F)(F)F + C[N]C | 79.7
C-N: C[N]CC(C)C(F)(F)F + methyl radical ([CH3]) | 77.4

**CC(CN(C)C)O[N+](=O)[O-]**

C-H: [CH2]C(CN(C)C)O[N+](=O)[O-] + hydrogen atom ([H]) | 103.0
C-H: [CH2]N(C)CC(C)O[N+](=O)[O-] + hydrogen atom ([H]) | 93.4
C-H: CC([CH]N(C)C)O[N+](=O)[O-] + hydrogen atom ([H]) | 90.2
C-O: C[CH]CN(C)C + [O][N+](=O)[O-] | 83.9
C-N: [CH2]C(C)O[N+](=O)[O-] + C[N]C | 79.9
C-N: C[N]CC(C)O[N+](=O)[O-] + methyl radical ([CH3]) | 78.0
N-O: CC([O])CN(C)C + O=[N+][O-] | 39.2

**CC(CN(C)C)[N+](=O)[O-]**

C-H: [CH2]C(CN(C)C)[N+](=O)[O-] + hydrogen atom ([H]) | 103.0
C-H: C[C](CN(C)C)[N+](=O)[O-] + hydrogen atom ([H]) | 93.9
C-H: [CH2]N(C)CC(C)[N+](=O)[O-] + hydrogen atom ([H]) | 93.8
C-C: methyl radical ([CH3]) + CN(C)C[CH][N+](=O)[O-] | 90.7
C-H: CC([CH]N(C)C)[N+](=O)[O-] + hydrogen atom ([H]) | 89.9
C-N: [CH2]C(C)[N+](=O)[O-] + C[N]C | 80.8
C-C: C[CH][N+](=O)[O-] + [CH2]N(C)C | 78.5
C-N: C[N]CC(C)[N+](=O)[O-] + methyl radical ([CH3]) | 78.5
C-N: C[CH]CN(C)C + O=[N+][O-] | 62.4